Vibrations (calculated, isolated molecules, harmonic)

O=C(O)CCC(O)(O)B(O)O, C4H9BO6:

Harmonic vibrations (cm^-1): 32, 40, 56, 120, 151, 208, 234, 271, 300, 345, 368, 414, 467, 494, 522, 551, 564, 588, 626, 662, 681, 694, 712, 820, 914, 941, 1017, 1047, 1056, 1068, 1087, 1126, 1178, 1221, 1258, 1318, 1335, 1342, 1392, 1436, 1459, 1464, 1478, 1497, 1801, 3054, 3064, 3096, 3124, 3746, 3772, 3809, 3823, 3855
Zero-point energy: 405 kJ/mol
Entropy at 298.15 K (vibrations below 60 cm^-1 counted as 60): 449.0 J/(mol K)
Rotational constants (GHz): 1.745, 0.676, 0.630

O=CC[C@H](Cl)[C@H]1CO1, C5H7ClO2:

Harmonic vibrations (cm^-1): 64, 85, 137, 144, 181, 283, 334, 405, 468, 669, 692, 804, 851, 890, 909, 973, 1033, 1092, 1120, 1150, 1165, 1189, 1213, 1250, 1283, 1307, 1397, 1420, 1447, 1464, 1536, 1786, 2944, 3024, 3084, 3119, 3121, 3142, 3220
Zero-point energy: 301 kJ/mol
Entropy at 298.15 K (vibrations below 60 cm^-1 counted as 60): 386.0 J/(mol K)
Rotational constants (GHz): 2.428, 1.195, 0.914

O=CC[C@H](Cl)[C@@H]1CO1, C5H7ClO2:

Harmonic vibrations (cm^-1): 63, 90, 159, 171, 222, 257, 292, 454, 557, 628, 729, 783, 853, 887, 912, 960, 1021, 1089, 1106, 1119, 1175, 1185, 1223, 1253, 1293, 1352, 1380, 1419, 1439, 1455, 1531, 1777, 2944, 3045, 3086, 3113, 3126, 3148, 3229
Zero-point energy: 302 kJ/mol
Entropy at 298.15 K (vibrations below 60 cm^-1 counted as 60): 381.2 J/(mol K)
Rotational constants (GHz): 2.299, 1.334, 0.967

CS[C@H]1CC[C@H]2[C@H](CCN[C@H]2C(C)=O)[C@@H]1C, C13H23NOS:

Harmonic vibrations (cm^-1): 58, 68, 68, 94, 130, 133, 162, 169, 191, 205, 220, 252, 262, 263, 285, 313, 343, 352, 396, 422, 451, 464, 492, 510, 583, 605, 621, 687, 725, 758, 781, 817, 825, 857, 877, 919, 924, 957, 964, 972, 976, 986, 1000, 1017, 1036, 1048, 1070, 1093, 1102, 1115, 1131, 1149, 1176, 1192, 1210, 1220, 1226, 1248, 1262, 1276, 1293, 1303, 1320, 1330, 1336, 1354, 1359, 1368, 1374, 1378, 1385, 1399, 1401, 1408, 1415, 1418, 1473, 1479, 1479, 1483, 1487, 1490, 1495, 1497, 1508, 1509, 1512, 1769, 2852, 2922, 2981, 2998, 3011, 3019, 3033, 3034, 3038, 3043, 3046, 3050, 3086, 3089, 3095, 3101, 3106, 3116, 3125, 3129, 3142, 3162, 3558
Zero-point energy: 912 kJ/mol
Entropy at 298.15 K (vibrations below 60 cm^-1 counted as 60): 540.3 J/(mol K)
Rotational constants (GHz): 0.876, 0.283, 0.242

CS[C@H]1CC[C@H]2[C@@H](CCN[C@H]2C(C)=O)[C@@H]1C, C13H23NOS:

Harmonic vibrations (cm^-1): 44, 50, 60, 81, 116, 133, 145, 177, 183, 194, 205, 232, 254, 273, 306, 317, 325, 371, 404, 408, 431, 471, 481, 506, 526, 564, 619, 700, 726, 777, 778, 790, 844, 857, 886, 906, 931, 950, 970, 973, 978, 992, 1000, 1029, 1035, 1050, 1076, 1092, 1121, 1134, 1149, 1159, 1169, 1173, 1185, 1202, 1215, 1249, 1254, 1276, 1302, 1304, 1321, 1338, 1341, 1355, 1362, 1369, 1373, 1382, 1389, 1391, 1404, 1409, 1413, 1420, 1470, 1478, 1480, 1484, 1490, 1492, 1493, 1501, 1504, 1510, 1513, 1762, 2979, 2987, 2994, 3016, 3020, 3022, 3029, 3029, 3033, 3039, 3043, 3045, 3071, 3084, 3092, 3096, 3107, 3112, 3128, 3132, 3141, 3161, 3523
Zero-point energy: 912 kJ/mol
Entropy at 298.15 K (vibrations below 60 cm^-1 counted as 60): 547.0 J/(mol K)
Rotational constants (GHz): 0.952, 0.280, 0.248

O=C(C[C@H]1CC[C@@H]2CCCC[C@H]2C1)c1nccc2c1CCCN2, C20H28N2O:

Harmonic vibrations (cm^-1): 14, 22, 35, 73, 83, 107, 111, 133, 162, 183, 206, 221, 242, 277, 309, 314, 332, 341, 350, 371, 374, 408, 415, 434, 456, 460, 476, 484, 497, 520, 542, 575, 579, 630, 652, 662, 714, 768, 784, 819, 823, 837, 851, 858, 868, 875, 889, 894, 909, 917, 934, 950, 978, 979, 990, 1012, 1020, 1035, 1057, 1065, 1079, 1088, 1099, 1102, 1105, 1112, 1125, 1139, 1150, 1167, 1172, 1195, 1207, 1210, 1214, 1225, 1229, 1259, 1272, 1276, 1284, 1292, 1302, 1306, 1312, 1318, 1325, 1334, 1340, 1352, 1359, 1370, 1372, 1379, 1380, 1382, 1389, 1392, 1396, 1398, 1405, 1409, 1461, 1463, 1472, 1479, 1486, 1489, 1491, 1492, 1494, 1499, 1500, 1506, 1517, 1536, 1620, 1637, 1742, 2964, 2975, 2989, 2994, 3004, 3007, 3007, 3011, 3016, 3020, 3023, 3042, 3046, 3053, 3054, 3057, 3058, 3062, 3067, 3071, 3076, 3094, 3100, 3107, 3112, 3167, 3185, 3627
Zero-point energy: 1190 kJ/mol
Entropy at 298.15 K (vibrations below 60 cm^-1 counted as 60): 603.2 J/(mol K)
Rotational constants (GHz): 0.408, 0.148, 0.131